Conformers, calculated (isolated molecules, atoms numbered as in the SMILES, hydrogens last, ±0.4 kJ/mol)

**O=C(O)c1cccc(/C=C/c2cccnn2)c1**

conformer: shape | ΔE (kJ/mol)
1: O1-C2-O3-H18 0°; O1-C2-C4-C5 -1°; C7-C8-C9-C10 174°; C9-C10-C11-C12 -180° | 0.00
2: O1-C2-O3-H18 0°; O1-C2-C4-C5 -180°; C7-C8-C9-C10 0°; C9-C10-C11-C12 0° | 0.65
3: O1-C2-O3-H18 0°; O1-C2-C4-C5 1°; C7-C8-C9-C10 0°; C9-C10-C11-C12 179° | 0.93
4: O1-C2-O3-H18 0°; O1-C2-C4-C5 0°; C7-C8-C9-C10 0°; C9-C10-C11-C12 0° | 1.42

**O=C(O)c1cccc(/C=C\c2cccnn2)c1**

1: O1-C2-O3-H18 0°; O1-C2-C4-C5 2°; C7-C8-C9-C10 -137°; C9-C10-C11-C12 35° | 0.00
2: O1-C2-O3-H18 0°; O1-C2-C4-C5 179°; C7-C8-C9-C10 47°; C9-C10-C11-C12 36° | 0.24
3: O1-C2-O3-H18 0°; O1-C2-C4-C5 -180°; C7-C8-C9-C10 139°; C9-C10-C11-C12 -33° | 1.13
4: O1-C2-O3-H18 0°; O1-C2-C4-C5 -178°; C7-C8-C9-C10 -142°; C9-C10-C11-C12 -142° | 7.09

**O=C(O)c1cccc(CO[C@@H]2CCC[C@H]2Oc2cncc(Br)c2)c1**

1: O1-C2-O3-H25 0°; O1-C2-C4-C5 178°; C7-C8-C9-O10 -63°; C8-C9-O10-C11 -62°; C9-O10-C11-C12 -65° | 0.00
2: O1-C2-O3-H25 -4°; O1-C2-C4-C5 177°; C7-C8-C9-O10 -72°; C8-C9-O10-C11 -70°; C9-O10-C11-C12 -154° | 1.19
3: O1-C2-O3-H25 3°; O1-C2-C4-C5 -170°; C7-C8-C9-O10 149°; C8-C9-O10-C11 -82°; C9-O10-C11-C12 -159° | 3.28
4: O1-C2-O3-H25 -1°; O1-C2-C4-C5 -6°; C7-C8-C9-O10 97°; C8-C9-O10-C11 -70°; C9-O10-C11-C12 -67° | 4.01
5: O1-C2-O3-H25 0°; O1-C2-C4-C5 1°; C7-C8-C9-O10 133°; C8-C9-O10-C11 -80°; C9-O10-C11-C12 -156° | 10.04